**Computed proton affinities of C#CCC1COC(=O)C1 (isolated molecules, 298.15 K, from a machine-learned potential, ±2 kJ/mol)**

| ion formed | atom | proton affinity (kJ/mol) |
| --- | --- | --- |
| C#CCC1COC(=[OH+])C1 | O | 847.1 |
| C#CCC1C[OH+]C(=O)C1 | O | 781.1 |